Bonds broken and formed, calculated (gas phase, 298.15 K, bond dissociation enthalpies in kJ/mol, from a machine-learned potential, ±2 kJ/mol):

C=C=CCC1CO1 + CCl → C + C=C=CC(Cl)C1CO1: ΔH -20.4 kJ/mol
  broken: H-C in C=C=CCC1CO1 358.2, C-Cl in CCl 349.7
  formed: H-C in C 438.0, C-Cl in C=C=CC(Cl)C1CO1 290.3